Computed tautomeric equilibria (gas phase, 298.15 K, ±2 kJ/mol):

tautomer A: tautomer B | ΔH (A to B) (kJ/mol) | ΔG (A to B) (kJ/mol)
C=CN1CCN(C(C)=O)CC1: C=CN1CCN(C(=C)O)CC1 | 97.3 | 98.6
C=CN1CCN(C(N)=O)CC1: C=CN1CCN(C(=N)O)CC1 | 61.4 | 61.2
C=CN1CCN(NC(C)=O)CC1: C=CN1CCN(NC(=C)O)CC1 | 120.2 | 123.3
C=CN1CCN(NC(C)=O)CC1: C=CN1CCN(N=C(C)O)CC1 | 45.3 | 47.8
C=CN1CCN(OC(C)=O)CC1: C=CN1CCN(OC(=C)O)CC1 | 95.2 | 98.5
CC(=O)N1CCN(Br)CC1: C=C(O)N1CCN(Br)CC1 | 96.6 | 97.6
CC(=O)N1CCN(C#N)CC1: C=C(O)N1CCN(C#N)CC1 | 95.2 | 96.5